## Vibrations, calculated (isolated molecules, harmonic)

### CS(=O)(=O)c1ccnc(CN)c1, C7H10N2O2S

Vibrational wavenumbers, cm⁻¹: 28, 69, 104, 121, 178, 207, 236, 256, 260, 305, 320, 420, 440, 455, 475, 537, 580, 593, 709, 738, 782, 844, 866, 879, 924, 975, 978, 991, 1006, 1007, 1088, 1116, 1122, 1178, 1186, 1249, 1264, 1294, 1333, 1352, 1382, 1418, 1426, 1459, 1462, 1498, 1503, 1610, 1630, 1666, 3018, 3060, 3077, 3166, 3177, 3181, 3220, 3223, 3512, 3602
Zero-point energy: 453.1 kJ/mol
Entropy at 298.15 K (vibrations below 60 cm^-1 counted as 60): 449.2 J/(mol K)
Rotational constants (GHz): 1.444, 0.555, 0.443

### F/N=C\C=C\c1ccccc1, C9H8FN

Vibrational wavenumbers, cm⁻¹: 25, 87, 100, 132, 231, 271, 307, 406, 439, 456, 554, 612, 626, 699, 721, 764, 851, 858, 870, 877, 930, 934, 989, 1002, 1011, 1018, 1050, 1102, 1161, 1176, 1202, 1238, 1272, 1309, 1328, 1351, 1368, 1485, 1533, 1624, 1646, 1657, 1686, 3142, 3172, 3177, 3186, 3195, 3204, 3212, 3229
Zero-point energy: 385.6 kJ/mol
Entropy at 298.15 K (vibrations below 60 cm^-1 counted as 60): 407.6 J/(mol K)
Rotational constants (GHz): 3.646, 0.442, 0.394

### FC(F)(F)O[C@@H]1CCC[C@@H]2NCC[C@@H]21, C9H14F3NO

Vibrational wavenumbers, cm⁻¹: 43, 62, 83, 106, 186, 193, 204, 260, 307, 369, 390, 439, 445, 474, 557, 602, 611, 640, 670, 720, 763, 776, 808, 833, 864, 871, 901, 919, 934, 971, 1002, 1014, 1022, 1054, 1079, 1100, 1101, 1126, 1137, 1178, 1195, 1214, 1230, 1244, 1267, 1279, 1306, 1316, 1325, 1334, 1348, 1365, 1372, 1378, 1389, 1398, 1409, 1430, 1481, 1485, 1494, 1500, 1510, 1520, 3010, 3033, 3034, 3049, 3050, 3055, 3072, 3079, 3088, 3095, 3106, 3107, 3126, 3524
Zero-point energy: 616.3 kJ/mol
Entropy at 298.15 K (vibrations below 60 cm^-1 counted as 60): 454.9 J/(mol K)
Rotational constants (GHz): 1.070, 0.577, 0.468

### FC(F)(F)O[C@@H]1CCC[C@@H]2NCC[C@H]21, C9H14F3NO

Vibrational wavenumbers, cm⁻¹: 30, 46, 60, 82, 160, 188, 198, 265, 303, 328, 379, 432, 459, 474, 504, 522, 577, 623, 630, 657, 688, 802, 849, 860, 866, 890, 909, 915, 945, 981, 1012, 1045, 1062, 1076, 1103, 1120, 1133, 1159, 1172, 1178, 1190, 1219, 1231, 1247, 1265, 1268, 1298, 1308, 1328, 1331, 1343, 1352, 1364, 1379, 1392, 1403, 1417, 1442, 1448, 1495, 1496, 1505, 1508, 1538, 2892, 3022, 3028, 3033, 3038, 3043, 3056, 3060, 3082, 3084, 3091, 3104, 3126, 3544
Zero-point energy: 614.0 kJ/mol
Entropy at 298.15 K (vibrations below 60 cm^-1 counted as 60): 465.8 J/(mol K)
Rotational constants (GHz): 1.171, 0.453, 0.357